## Calculated reaction thermochemistry (gas phase, 298.15 K, machine-learned potential, ±0.6 kcal/mol)

reaction: type, heat of reaction (kcal/mol)
- C1OCC2SCCC2O1 + OO ⇌ O=S1CCC2OCOCC21 + O: oxidation of the sulfur atom with hydrogen peroxide, -51.2
- C1OCC2SCCC2O1 + ClCl ⇌ ClC1CSC2COCOC12 + Cl: chlorination of a saturated carbon, -29.5
- O[SiH2]CC(F)(F)F + ClCl ⇌ O[SiH2]C(Cl)C(F)(F)F + Cl: chlorination of a saturated carbon, -22.6
- O[SiH2]CC(F)(F)F + C ⇌ CC(F)(F)F + C[SiH2]O: exchange of groups with methane, 0.0
- CP(C)CC(=N)[SiH3] + ClCl ⇌ CP(CCl)CC(=N)[SiH3] + Cl: chlorination of a saturated carbon, -27.0
- CP(C)CC(=N)[SiH3] + C ⇌ CC(=N)[SiH3] + CP(C)C: exchange of groups with methane, 2.6
- N#CC1C=CNC=C1 + O ⇌ NC(=O)C1C=CNC=C1: addition of water to the C≡N bond, -19.6
- N#CC1C=CNC=C1 + Cl ⇌ N#CC1C=CNCC1Cl: addition of hydrogen chloride to the C=C bond, -8.8
- Clc1cocc1Br + O[N+](=O)[O-] ⇌ O=[N+]([O-])c1occ(Cl)c1Br + O: nitration of the aromatic ring with nitric acid, -21.4
- Clc1cocc1Br + Cl ⇌ Clc1cocc1Cl + Br: exchange of bromine for chlorine, 1.6
- NCc1ccc(F)cn1 + O[N+](=O)[O-] ⇌ NCc1ccc(F)c([N+](=O)[O-])n1 + O: nitration of the aromatic ring with nitric acid, -23.6
- NCc1ccc(F)cn1 + ClCl ⇌ NCc1cc(Cl)c(F)cn1 + Cl: chlorination of the aromatic ring, -27.0